Computed reaction enthalpies from bond strengths (isolated molecules, 298.15 K, bond dissociation enthalpies in kJ/mol, machine-learned potential, ±3 kJ/mol)

CC(=O)Oc1cc2ccc(O)cc2o1 + Cl -> CC(=O)Oc1cc2ccc(Cl)cc2o1 + O; broken C-O in CC(=O)Oc1cc2ccc(O)cc2o1 464, Cl-H in Cl 431; formed C-Cl in CC(=O)Oc1cc2ccc(Cl)cc2o1 405, O-H in O 496; ΔH 895 - 901 = -6 kJ/mol